## Conformers (calculated, gas phase, atoms numbered as in the SMILES, hydrogens last, machine-learned potential, ±0.1 kcal/mol)

### CC(=O)CCOCOCc1ccc(C#N)cc1

| conformer | shape | relative energy (kcal/mol) |
| --- | --- | --- |
| 1 | C1-C2-C4-C5 -159°; C2-C4-C5-O6 66°; C4-C5-O6-C7 179°; C5-O6-C7-O8 62°; O6-C7-O8-C9 54° | 0.00 |
| 2 | C1-C2-C4-C5 174°; C2-C4-C5-O6 179°; C4-C5-O6-C7 -179°; C5-O6-C7-O8 -68°; O6-C7-O8-C9 -63° | 2.08 |
| 3 | C1-C2-C4-C5 56°; C2-C4-C5-O6 44°; C4-C5-O6-C7 75°; C5-O6-C7-O8 -169°; O6-C7-O8-C9 71° | 3.25 |
| 4 | C1-C2-C4-C5 -179°; C2-C4-C5-O6 180°; C4-C5-O6-C7 94°; C5-O6-C7-O8 70°; O6-C7-O8-C9 59° | 3.40 |

### CC(=O)CCOCOCc1ccncc1

| conformer | shape | relative energy (kcal/mol) |
| --- | --- | --- |
| 1 | C1-C2-C4-C5 158°; C2-C4-C5-O6 -83°; C4-C5-O6-C7 73°; C5-O6-C7-O8 -82°; O6-C7-O8-C9 169° | 0.00 |
| 2 | C1-C2-C4-C5 158°; C2-C4-C5-O6 -71°; C4-C5-O6-C7 160°; C5-O6-C7-O8 66°; O6-C7-O8-C9 66° | 0.11 |
| 3 | C1-C2-C4-C5 -157°; C2-C4-C5-O6 84°; C4-C5-O6-C7 -68°; C5-O6-C7-O8 81°; O6-C7-O8-C9 68° | 0.13 |
| 4 | C1-C2-C4-C5 -176°; C2-C4-C5-O6 -177°; C4-C5-O6-C7 -179°; C5-O6-C7-O8 69°; O6-C7-O8-C9 66° | 0.59 |
| 5 | C1-C2-C4-C5 -180°; C2-C4-C5-O6 -175°; C4-C5-O6-C7 -92°; C5-O6-C7-O8 69°; O6-C7-O8-C9 67° | 0.63 |

### CC(=O)COCOCO

| conformer | shape | relative energy (kcal/mol) |
| --- | --- | --- |
| 1 | C1-C2-C4-O5 -48°; C2-C4-O5-C6 -79°; C4-O5-C6-O7 61°; O5-C6-O7-C8 -129°; C6-O7-C8-O9 60°; hydrogen bond O9-H···O3 1.99 Å | 0.00 |
| 2 | C1-C2-C4-O5 177°; C2-C4-O5-C6 76°; C4-O5-C6-O7 69°; O5-C6-O7-C8 67°; C6-O7-C8-O9 -80°; hydrogen bond O9-H···O5 2.22 Å | 1.46 |
| 3 | C1-C2-C4-O5 -174°; C2-C4-O5-C6 -81°; C4-O5-C6-O7 162°; O5-C6-O7-C8 -63°; C6-O7-C8-O9 -55°; hydrogen bond O9-H···O3 1.93 Å | 1.57 |
| 4 | C1-C2-C4-O5 9°; C2-C4-O5-C6 -173°; C4-O5-C6-O7 -66°; O5-C6-O7-C8 -71°; C6-O7-C8-O9 -70° | 1.60 |
| 5 | C1-C2-C4-O5 -179°; C2-C4-O5-C6 -75°; C4-O5-C6-O7 -68°; O5-C6-O7-C8 -57°; C6-O7-C8-O9 -57° | 3.57 |

19
CC(=O)COCOCO conformer 1, 0.00 kcal/mol
C -0.20 -1.80 1.53
C 0.27 -0.38 1.39
O 1.43 -0.05 1.53
C -0.80 0.67 1.11
O -1.68 0.30 0.07
C -1.12 0.49 -1.20
O 0.04 -0.30 -1.34
C 1.19 0.40 -1.78
O 1.57 1.43 -0.93
H -0.92 -1.87 2.34
H 0.65 -2.44 1.72
H -0.71 -2.10 0.61
H -1.41 0.77 2.01
H -0.31 1.62 0.90
H -1.88 0.16 -1.90
H -0.87 1.54 -1.34
H 1.95 -0.37 -1.88
H 1.00 0.86 -2.75
H 1.82 1.05 -0.08

19
CC(=O)COCOCO conformer 2, 1.46 kcal/mol
C 1.45 -1.53 -2.35
C 0.19 -1.06 -1.68
O -0.87 -1.63 -1.80
C 0.34 0.19 -0.82
O -0.87 0.63 -0.25
C -1.29 -0.16 0.84
O -0.46 -0.02 1.95
C -0.51 1.26 2.54
O 0.26 2.21 1.87
H 1.23 -2.38 -2.98
H 2.19 -1.81 -1.59
H 1.89 -0.73 -2.95
H 1.10 0.00 -0.05
H 0.71 0.99 -1.45
H -2.30 0.19 1.06
H -1.29 -1.21 0.57
H -1.56 1.57 2.59
H -0.09 1.16 3.53
H -0.12 2.31 0.99

19
CC(=O)COCOCO conformer 3, 1.57 kcal/mol
C 2.90 -0.38 -0.42
C 1.41 -0.21 -0.40
O 0.84 0.58 -1.13
C 0.66 -1.08 0.59
O -0.73 -0.99 0.50
C -1.25 0.15 1.17
O -2.53 0.41 0.71
C -2.58 0.73 -0.68
O -1.76 1.80 -1.02
H 3.34 0.29 -1.14
H 3.15 -1.41 -0.67
H 3.32 -0.18 0.57
H 0.93 -2.12 0.39
H 1.03 -0.85 1.60
H -0.59 1.00 1.00
H -1.34 -0.06 2.24
H -3.61 1.02 -0.85
H -2.32 -0.16 -1.25
H -0.88 1.45 -1.20

19
CC(=O)COCOCO conformer 4, 1.60 kcal/mol
C 2.61 1.29 0.26
C 2.40 -0.05 -0.38
O 3.23 -0.59 -1.08
C 1.09 -0.77 -0.13
O 0.17 0.08 0.54
C -0.99 -0.59 0.94
O -1.76 -1.03 -0.15
C -2.40 0.02 -0.84
O -3.42 0.61 -0.09
H 1.86 1.99 -0.10
H 2.46 1.21 1.34
H 3.61 1.64 0.03
H 1.30 -1.66 0.48
H 0.69 -1.12 -1.09
H -1.54 0.12 1.55
H -0.74 -1.49 1.51
H -1.69 0.82 -1.05
H -2.77 -0.43 -1.76
H -4.11 -0.05 0.03

### CC(=O)COCOCOc1ccccc1

| conformer | shape | relative energy (kcal/mol) |
| --- | --- | --- |
| 1 | C1-C2-C4-O5 172°; C2-C4-O5-C6 -94°; C4-O5-C6-O7 62°; O5-C6-O7-C8 75°; C6-O7-C8-O9 73° | 0.00 |
| 2 | C1-C2-C4-O5 -9°; C2-C4-O5-C6 -180°; C4-O5-C6-O7 -68°; O5-C6-O7-C8 -72°; C6-O7-C8-O9 -70° | 0.06 |
| 3 | C1-C2-C4-O5 -176°; C2-C4-O5-C6 67°; C4-O5-C6-O7 63°; O5-C6-O7-C8 -152°; C6-O7-C8-O9 67° | 0.28 |
| 4 | C1-C2-C4-O5 -176°; C2-C4-O5-C6 -76°; C4-O5-C6-O7 -70°; O5-C6-O7-C8 -72°; C6-O7-C8-O9 -71° | 0.48 |
| 5 | C1-C2-C4-O5 -176°; C2-C4-O5-C6 -177°; C4-O5-C6-O7 68°; O5-C6-O7-C8 74°; C6-O7-C8-O9 72° | 2.11 |